Reaction enthalpies from bond strengths, calculated (isolated molecules, 298.15 K, bond dissociation enthalpies in kcal/mol, ±0.6 kcal/mol):

O=C(C=CC(O)S)c1ccco1 + Br (hydrogen bromide) -> Brc1ccco1 (2-bromofuran) + O=CC=CC(O)S; broken C-C in O=C(C=CC(O)S)c1ccco1 106.3, Br-H in Br (hydrogen bromide) 87.2; formed C-Br in Brc1ccco1 (2-bromofuran) 85.9, C-H in O=CC=CC(O)S 90.5; ΔH 193.5 - 176.4 = 17.1 kcal/mol